Isomers, computed (isolated molecules, 298.15 K, machine-learned potential, ±0.2 kcal/mol)

**C7H9FO2**

isomer                        enthalpy above the lowest of these (kcal/mol)
O=C[C@@H](/C=C\CF)[C@H]1CO1   1.2
O=C[C@@H](/C=C/CF)[C@@H]1CO1  0.2
O=C[C@@H](/C=C/CF)[C@H]1CO1   0.0
O=C[C@@H](/C=C\CF)[C@@H]1CO1  1.0

**C17H25N3O3S**

isomer                                                        enthalpy above the lowest of these (kcal/mol)
C=C[C@@H]1CC[C@@H](OC(=O)c2cn(C(C)(C)C)cn2)S[C@@H](C(N)=O)C1  0.0
C=C[C@@H]1CC[C@H](OC(=O)c2cn(C(C)(C)C)cn2)S[C@@H](C(N)=O)C1   2.4
C=C[C@@H]1CC[C@@H](OC(=O)c2cn(C(C)(C)C)cn2)S[C@H](C(N)=O)C1   1.9
C=C[C@@H]1CC[C@H](OC(=O)c2cn(C(C)(C)C)cn2)S[C@H](C(N)=O)C1    0.7

**C13H20N2O2**

isomer                                           enthalpy above the lowest of these (kcal/mol)
O=C(NC(=O)[C@@H]1CCN1)[C@H]1C[C@H]2CCC[C@H]2C1   0.5
O=C(NC(=O)[C@@H]1CCN1)C1C[C@@H]2CCC[C@H]2C1      7.3
O=C(NC(=O)[C@@H]1CCN1)C1C[C@H]2CCC[C@@H]2C1      7.4
O=C(NC(=O)[C@@H]1CCN1)[C@@H]1C[C@H]2CCC[C@H]2C1  0.0

**C10H12O**

isomer                                 enthalpy above the lowest of these (kcal/mol)
C1=C[C@@H]2C=C([C@H]3CO3)[C@H](C1)C2   0.0
C1=C[C@@H]2C=C([C@@H]3CO3)[C@H](C1)C2  0.4